Bond strengths (computed, isolated molecules, 298.15 K, machine-learned potential, ±1.9 kJ/mol):

**CC(=O)N(C)CCN**

| bond | radicals formed | bond dissociation enthalpy (kJ/mol) |
| --- | --- | --- |
| C-C | methyl radical, [CH3] + CN([C]=O)CCN | 361.1 |
| C-N | acetyl radical, C[C]=O + C[N]CCN | 376.2 |
| C-N | CC(=O)[N]CCN + methyl radical, [CH3] | 368.8 |
| C-N | C[N]C(C)=O + [CH2]CN | 380.3 |
| C-C | [CH2]N(C)C(C)=O + [CH2]N | 314.3 |
| C-N | [CH2]CN(C)C(C)=O + amino radical, [NH2] | 365.6 |
| C-H | [CH2]C(=O)N(C)CCN + hydrogen atom, [H] | 415.7 |
| C-H | [CH2]N(CCN)C(C)=O + hydrogen atom, [H] | 384.9 |
| C-H | CC(=O)N(C)[CH]CN + hydrogen atom, [H] | 390.7 |
| C-H | CC(=O)N(C)C[CH]N + hydrogen atom, [H] | 377.8 |
| N-H | CC(=O)N(C)CC[NH] + hydrogen atom, [H] | 416.3 |

**C=CCC=CCN(C)C**

| bond | radicals formed | bond dissociation enthalpy (kJ/mol) |
| --- | --- | --- |
| C-C | vinyl radical, [CH]=C + [CH2]C=CCN(C)C | 359.2 |
| C-C | allyl radical, [CH2]C=C + [CH]=CCN(C)C | 362.3 |
| C-C | [CH]=CCC=C + [CH2]N(C)C | 390.3 |
| C-N | [CH2]C=CCC=C + C[N]C | 273.1 |
| C-N | C=CCC=CC[N]C + methyl radical, [CH3] | 332.4 |
| C-H | [CH]=CCC=CCN(C)C + hydrogen atom, [H] | 465.4 |
| C-H | C=[C]CC=CCN(C)C + hydrogen atom, [H] | 451.3 |
| C-H | C=C[CH]C=CCN(C)C + hydrogen atom, [H] | 323.4 |
| C-H | C=CC[C]=CCN(C)C + hydrogen atom, [H] | 455.0 |
| C-H | C=CCC=[C]CN(C)C + hydrogen atom, [H] | 457.9 |
| C-H | C=CCC=C[CH]N(C)C + hydrogen atom, [H] | 334.4 |
| C-H | [CH2]N(C)CC=CCC=C + hydrogen atom, [H] | 391.8 |

**OB(O)c1sccc1F**

| bond | radicals formed | bond dissociation enthalpy (kJ/mol) |
| --- | --- | --- |
| B-O | hydroxyl radical, [OH] + O[B]c1sccc1F | 606.6 |
| C-B | O[B]O + Fc1[c]scc1 | 528.9 |
| C-F | OB(O)c1[c]ccs1 + fluorine atom, [F] | 508.8 |
| O-H | [O]B(O)c1sccc1F + hydrogen atom, [H] | 474.3 |
| C-H | OB(O)c1s[c]cc1F + hydrogen atom, [H] | 490.4 |
| C-H | OB(O)c1sc[c]c1F + hydrogen atom, [H] | 489.8 |

**C1CC2CC2C1**

| bond | radicals formed | bond dissociation enthalpy (kJ/mol) |
| --- | --- | --- |
| C-H | [CH]1CC2CC2C1 + hydrogen atom, [H] | 407.6 |
| C-H | [CH]1CCC2CC12 + hydrogen atom, [H] | 404.6 |
| C-H | C1C[C]2CC2C1 + hydrogen atom, [H] | 456.7 |
| C-H | [CH]1C2CCCC12 + hydrogen atom, [H] | 448.6 |

**NC1CCCC(F)C1**

| bond | radicals formed | bond dissociation enthalpy (kJ/mol) |
| --- | --- | --- |
| C-N | amino radical, [NH2] + FC1C[CH]CCC1 | 361.5 |
| C-F | NC1C[CH]CCC1 + fluorine atom, [F] | 482.0 |
| N-H | [NH]C1CCCC(F)C1 + hydrogen atom, [H] | 420.7 |
| C-H | N[C]1CCCC(F)C1 + hydrogen atom, [H] | 380.5 |
| C-H | NC1[CH]CCC(F)C1 + hydrogen atom, [H] | 418.4 |
| C-H | NC1C[CH]CC(F)C1 + hydrogen atom, [H] | 415.0 |
| C-H | NC1CC[CH]C(F)C1 + hydrogen atom, [H] | 418.9 |
| C-H | NC1CCC[C](F)C1 + hydrogen atom, [H] | 411.4 |
| C-H | NC1[CH]C(F)CCC1 + hydrogen atom, [H] | 421.7 |

**CC=C=CBr**

| bond | radicals formed | bond dissociation enthalpy (kJ/mol) |
| --- | --- | --- |
| C-C | methyl radical, [CH3] + [CH]=C=CBr | 332.6 |
| C-Br | [CH]=C=CC + bromine atom, [Br] | 240.4 |
| C-H | [CH2]C=C=CBr + hydrogen atom, [H] | 367.1 |
| C-H | C[C]=C=CBr + hydrogen atom, [H] | 360.7 |
| C-H | CC=C=[C]Br + hydrogen atom, [H] | 396.7 |

**CC=NN**

| bond | radicals formed | bond dissociation enthalpy (kJ/mol) |
| --- | --- | --- |
| C-C | methyl radical, [CH3] + [CH]=NN | 392.5 |
| N-N | CC=[N] + amino radical, [NH2] | 257.0 |
| C-H | [CH2]C=NN + hydrogen atom, [H] | 357.4 |
| C-H | C[C]=NN + hydrogen atom, [H] | 420.4 |
| N-H | CC=N[NH] + hydrogen atom, [H] | 375.1 |

**C#CCC1CN=NN1**

| bond | radicals formed | bond dissociation enthalpy (kJ/mol) |
| --- | --- | --- |
| C-C | [C]#C + [CH2]C1CN=NN1 | 527.0 |
| C-C | C#C[CH2] + [CH]1CN=NN1 | 298.8 |
| C-H | [C]#CCC1CN=NN1 + hydrogen atom, [H] | 558.5 |
| C-H | C#C[CH]C1CN=NN1 + hydrogen atom, [H] | 377.7 |
| C-H | C#CC[C]1CN=NN1 + hydrogen atom, [H] | 385.5 |
| C-H | C#CCC1[CH]N=NN1 + hydrogen atom, [H] | 351.2 |
| N-H | C#CCC1CN=N[N]1 + hydrogen atom, [H] | 394.0 |